Enthalpies of isomers (computed, gas phase, 298.15 K)

C8H6N2O4 (±0.03 eV)

isomer,enthalpy above the lowest of these (eV)
O=C1CC(=O)N(c2ccco2)C(=O)N1,0.000
N#Cc1cc(OCO)nc(C(=O)O)c1,0.437
NC(=O)c1cc([N+](=O)[O-])ccc1C=O,2.942
O=[N+]([O-])/C=C/c1ccc([N+](=O)[O-])cc1,6.363

C13H22O (±0.01 eV)

isomer,enthalpy above the lowest of these (eV)
CC(=O)C[C@@H]1CC[C@@H](C2CCC2)CC1,0.000
CC(=O)C[C@@H]1CC[C@H](C2CCC2)CC1,0.074

C9H16NOP (±0.01 eV)

isomer,enthalpy above the lowest of these (eV)
C=C[C@H](N/C=C/P(C)C)[C@H]1CO1,0.000
C=C[C@H](N/C=C/P(C)C)[C@@H]1CO1,0.038
C=C[C@H](N/C=C\P(C)C)[C@@H]1CO1,0.038
C=C[C@H](N/C=C\P(C)C)[C@H]1CO1,0.049